Conformers, computed (gas phase, atoms numbered as in the SMILES, hydrogens last, ±0.1 kcal/mol)

C=CS[C@H](C=C)[Si](C)(C)C

conformer: shape | energy above the lowest (kcal/mol)
1: C1-C2-S3-C4 -154°; C2-S3-C4-C5 -63°; S3-C4-C5-C6 124°; S3-C4-Si7-C8 -55° | 0.00
2: C1-C2-S3-C4 -153°; C2-S3-C4-C5 -69°; S3-C4-C5-C6 -17°; S3-C4-Si7-C8 -66° | 0.62
3: C1-C2-S3-C4 159°; C2-S3-C4-C5 61°; S3-C4-C5-C6 -113°; S3-C4-Si7-C8 -59° | 2.61

C#C[C@]1(C=O)CCC[C@H]1[P@@](C)CC

1: C2-C3-C4-O5 -138°; C8-C9-P10-C11 -161°; C9-P10-C12-C13 -171° | 0.00
2: C2-C3-C4-O5 -139°; C8-C9-P10-C11 -163°; C9-P10-C12-C13 -51° | 0.28
3: C2-C3-C4-O5 -138°; C8-C9-P10-C11 -161°; C9-P10-C12-C13 94° | 0.77
4: C2-C3-C4-O5 4°; C8-C9-P10-C11 -170°; C9-P10-C12-C13 -171° | 1.16
5: C2-C3-C4-O5 -142°; C8-C9-P10-C11 -73°; C9-P10-C12-C13 -179° | 1.27

C#C[C@]1(C=O)CCC[C@@H]1[P@](C)CC

1: C2-C3-C4-O5 135°; C8-C9-P10-C11 165°; C9-P10-C12-C13 172° | 0.00
2: C2-C3-C4-O5 164°; C8-C9-P10-C11 -177°; C9-P10-C12-C13 -77° | 0.79
3: C2-C3-C4-O5 -136°; C8-C9-P10-C11 71°; C9-P10-C12-C13 -180° | 1.51
4: C2-C3-C4-O5 -131°; C8-C9-P10-C11 159°; C9-P10-C12-C13 47° | 1.54
5: C2-C3-C4-O5 121°; C8-C9-P10-C11 156°; C9-P10-C12-C13 167° | 1.91